# Computed reaction thermochemistry (gas phase, 298.15 K, from a machine-learned potential, ±0.04 eV)

reaction: reaction enthalpy (eV), ΔG (eV), log10 K
C#Cc1ccc2ccc(C#N)nc2c1 + O[N+](=O)[O-] (nitric acid) = C#Cc1cc2nc(C#N)ccc2cc1[N+](=O)[O-] + O (water): -1.011, -0.950, 16.1
C#Cc1ccc2ccc(C#N)nc2c1 + O[N+](=O)[O-] (nitric acid) = C#Cc1ccc2ccc(C#N)nc2c1[N+](=O)[O-] + O (water): -0.904, -0.856, 14.5
C#Cc1ccc2ccc(C#N)nc2c1 + ClCl (chlorine) = C#Cc1cc(Cl)c2ccc(C#N)nc2c1 + Cl (hydrogen chloride): -1.222, -1.200, 20.3
C#Cc1ccc2ccc(C#N)nc2c1 + [H][H] (hydrogen) = C=Cc1ccc2ccc(C#N)nc2c1: -1.821, -1.438, 24.3
C#Cc1ccc2ccc(C#N)nc2c1 + ClCl (chlorine) = C#Cc1ccc2cc(Cl)c(C#N)nc2c1 + Cl (hydrogen chloride): -1.141, -1.119, 18.9
C#Cc1ccc2ccc(C#N)nc2c1 + C (methane) = C#Cc1ccc2ccc(C)nc2c1 + C#N (hydrogen cyanide): 0.164, 0.120, -2.0
C#Cc1ccc2ccc(C#N)nc2c1 + O (water) = C#Cc1ccc2ccc(C(N)=O)nc2c1: -1.081, -0.586, 9.9
C#Cc1ccc2ccc(C#N)nc2c1 + C (methane) = C#C (acetylene) + Cc1ccc2ccc(C#N)nc2c1: 0.288, 0.272, -4.6
C#Cc1ccc2ccc(C(=O)O)cc2n1 + O[N+](=O)[O-] (nitric acid) = C#Cc1nc2cc(C(=O)O)ccc2cc1[N+](=O)[O-] + O (water): -0.990, -0.928, 15.7
C#Cc1ccc2ccc(C(=O)O)cc2n1 + ClCl (chlorine) = C#Cc1ccc2ccc(C(=O)O)c(Cl)c2n1 + Cl (hydrogen chloride): -0.921, -0.895, 15.1
C#Cc1ccc2ccc(C(=O)O)cc2n1 + O[N+](=O)[O-] (nitric acid) = C#Cc1ccc2c([N+](=O)[O-])cc(C(=O)O)cc2n1 + O (water): -1.095, -1.036, 17.5
C#Cc1ccc2ccc(C(=O)O)cc2n1 + C (methane) = C#C (acetylene) + Cc1ccc2ccc(C(=O)O)cc2n1: 0.180, 0.153, -2.6
C#Cc1ccc2ccc(C(=O)O)cc2n1 + ClCl (chlorine) = C#Cc1ccc2cc(Cl)c(C(=O)O)cc2n1 + Cl (hydrogen chloride): -1.006, -0.984, 16.6
C#Cc1ccc2ccc(C(=O)O)cc2n1 = C#Cc1ccc2ccccc2n1 + O=C=O (carbon dioxide): -0.192, -0.656, 11.1
C#Cc1ccc2ccc(C(=O)O)cc2n1 + CO (methanol) = C#Cc1ccc2ccc(C(=O)OC)cc2n1 + O (water): -0.220, -0.168, 2.8
C#Cc1ccc2ccc(C(=O)O)cc2n1 + C (methane) = C#Cc1ccc2ccc(C)cc2n1 + O=CO (formic acid): 0.387, 0.279, -4.7
C#Cc1ccc2ccc(C(=O)OC)cc2n1 + O[N+](=O)[O-] (nitric acid) = C#Cc1ccc2c([N+](=O)[O-])cc(C(=O)OC)cc2n1 + O (water): -1.109, -1.050, 17.7
C#Cc1ccc2ccc(C(=O)OC)cc2n1 + ClCl (chlorine) = C#Cc1ccc2cc(Cl)c(C(=O)OC)cc2n1 + Cl (hydrogen chloride): -1.017, -0.994, 16.8
C#Cc1ccc2ccc(C(=O)OC)cc2n1 + ClCl (chlorine) = C#Cc1nc2cc(C(=O)OC)ccc2cc1Cl + Cl (hydrogen chloride): -1.182, -1.154, 19.5
C#Cc1ccc2ccc(C(=O)OC)cc2n1 + ClCl (chlorine) = C#Cc1ccc2ccc(C(=O)OCCl)cc2n1 + Cl (hydrogen chloride): -1.150, -1.129, 19.1
C#Cc1ccc2ccc(C(=O)OC)cc2n1 + C (methane) = C#Cc1ccc2ccc(C)cc2n1 + COC=O (methyl formate): 0.388, 0.276, -4.7
C#Cc1ccc2ccc(C(=O)OC)cc2n1 + C (methane) = C#C (acetylene) + COC(=O)c1ccc2ccc(C)nc2c1: 0.184, 0.160, -2.7
C#Cc1ccc2ccc(C(=O)OC)cc2n1 + [H][H] (hydrogen) = C=Cc1ccc2ccc(C(=O)OC)cc2n1: -1.910, -1.526, 25.8
C#Cc1ccc2ccc(C(=O)OC)cc2n1 + O[N+](=O)[O-] (nitric acid) = C#Cc1ccc2ccc(C(=O)OC)c([N+](=O)[O-])c2n1 + O (water): -0.894, -0.823, 13.9